Electron affinities of radicals, computed (isolated molecules, 298.15 K, ±2 kJ/mol):

radical: anion | electron affinity (kJ/mol)
C=CC1CCCC([S])N1: C=CC1CCCC([S-])N1 | 219